Conformers (computed, gas phase, atoms numbered as in the SMILES, hydrogens last, machine-learned potential, ±0.1 kcal/mol)

C[C@@H]1C[C@@H]2[C@H](C1)N(C(N)=O)[C@H](Br)[C@@]2(CO)CCO:

conformer  shape                                                                                                                                     ΔE (kcal/mol)
1          C5-N7-C8-N9 -9°; N7-C8-N9-H29 -168°; C11-C13-C14-O15 59°; C13-C14-O15-H34 -80°; C11-C13-C16-C17 45°                                       0.00
2          C5-N7-C8-N9 -28°; N7-C8-N9-H29 -170°; C11-C13-C14-O15 175°; C13-C14-O15-H34 174°; C11-C13-C16-C17 -69°; hydrogen bond O18-H···O10 2.17 Å  0.44
3          C5-N7-C8-N9 -170°; N7-C8-N9-H29 171°; C11-C13-C14-O15 -79°; C13-C14-O15-H34 70°; C11-C13-C16-C17 45°                                      2.14
4          C5-N7-C8-N9 -9°; N7-C8-N9-H29 -169°; C11-C13-C14-O15 178°; C13-C14-O15-H34 -179°; C11-C13-C16-C17 53°                                     2.95
5          C5-N7-C8-N9 -169°; N7-C8-N9-H29 33°; C11-C13-C14-O15 -80°; C13-C14-O15-H34 69°; C11-C13-C16-C17 44°                                       3.96

C[C@@H]1C[C@H]2[C@H](C1)[C@@](CO)(CCO)[C@@H](Br)N2C(N)=O:

conformer  shape                                                                                                                                  ΔE (kcal/mol)
1          C5-C7-C8-O9 -177°; C7-C8-O9-H31 -80°; C5-C7-C10-C11 -76°; C7-C10-C11-O12 -81°; C10-C11-O12-H36 -180°; hydrogen bond O9-H···O12 1.97 Å  0.00
2          C5-C7-C8-O9 56°; C7-C8-O9-H31 75°; C5-C7-C10-C11 -69°; C7-C10-C11-O12 -78°; C10-C11-O12-H36 -169°; hydrogen bond O9-H···O12 1.83 Å     1.38
3          C5-C7-C8-O9 -161°; C7-C8-O9-H31 163°; C5-C7-C10-C11 174°; C7-C10-C11-O12 79°; C10-C11-O12-H36 -74°; hydrogen bond O12-H···O9 1.89 Å    2.04
4          C5-C7-C8-O9 73°; C7-C8-O9-H31 81°; C5-C7-C10-C11 178°; C7-C10-C11-O12 80°; C10-C11-O12-H36 -178°; hydrogen bond O9-H···O12 2.02 Å      2.60
5          C5-C7-C8-O9 -162°; C7-C8-O9-H31 -73°; C5-C7-C10-C11 171°; C7-C10-C11-O12 77°; C10-C11-O12-H36 67°; hydrogen bond O9-H···O12 1.82 Å     3.32